## Computed heats of reaction (isolated molecules, 298.15 K, ±3 kJ/mol)

| reaction | type | reaction enthalpy (kJ/mol) | Gibbs energy of reaction (kJ/mol) |
| --- | --- | --- | --- |
| COC(=O)COC(=O)C(O)OC → COC(=O)COC(=O)C(=O)OC + hydrogen ([H][H]) | loss of hydrogen from the alcohol | 38 | 2 |
| COC(=O)COC(=O)C(O)SC + water (O) → COC(=O)CO + CSC(O)C(=O)O | hydrolysis of the C(=O)-O bond | 10 | -1 |